Computed effects of one substituent (isolated molecules, 298.15 K, ±2 kJ/mol)

Bond dissociation enthalpy:

| substituent | molecule | product | bond dissociation enthalpy (kJ/mol) |
| --- | --- | --- | --- |
| tert-butyl | CC(C)(C)CC(=O)c1cccc(C(F)(F)F)c1 | CC(C)(C)CC(=O)c1[c]ccc(C(F)(F)F)c1 + [H] | 469 |
| methylthio | CSCC(=O)c1cccc(C(F)(F)F)c1 | CSCC(=O)c1[c]ccc(C(F)(F)F)c1 + [H] | 469 |
| dimethylamino | CN(C)CC(=O)c1cccc(C(F)(F)F)c1 | CN(C)CC(=O)c1[c]ccc(C(F)(F)F)c1 + [H] | 469 |
| amino | NCC(=O)c1cccc(C(F)(F)F)c1 | NCC(=O)c1[c]ccc(C(F)(F)F)c1 + [H] | 469 |
| mercapto | O=C(CS)c1cccc(C(F)(F)F)c1 | O=C(CS)c1[c]ccc(C(F)(F)F)c1 + [H] | 469 |
| acetoxy | CC(=O)OCC(=O)c1cccc(C(F)(F)F)c1 | CC(=O)OCC(=O)c1[c]ccc(C(F)(F)F)c1 + [H] | 470 |
| carboxy | O=C(O)CC(=O)c1cccc(C(F)(F)F)c1 | O=C(O)CC(=O)c1[c]ccc(C(F)(F)F)c1 + [H] | 470 |
| methyl | CCC(=O)c1cccc(C(F)(F)F)c1 | CCC(=O)c1[c]ccc(C(F)(F)F)c1 + [H] | 470 |
| cyclopropyl | O=C(CC1CC1)c1cccc(C(F)(F)F)c1 | O=C(CC1CC1)c1[c]ccc(C(F)(F)F)c1 + [H] | 470 |
| vinyl | C=CCC(=O)c1cccc(C(F)(F)F)c1 | C=CCC(=O)c1[c]ccc(C(F)(F)F)c1 + [H] | 470 |
| isopropyl | CC(C)CC(=O)c1cccc(C(F)(F)F)c1 | CC(C)CC(=O)c1[c]ccc(C(F)(F)F)c1 + [H] | 470 |
| cyano | N#CCC(=O)c1cccc(C(F)(F)F)c1 | N#CCC(=O)c1[c]ccc(C(F)(F)F)c1 + [H] | 471 |
| ethyl | CCCC(=O)c1cccc(C(F)(F)F)c1 | CCCC(=O)c1[c]ccc(C(F)(F)F)c1 + [H] | 471 |
| aminomethyl | NCCC(=O)c1cccc(C(F)(F)F)c1 | NCCC(=O)c1[c]ccc(C(F)(F)F)c1 + [H] | 471 |
| nitro | O=C(C[N+](=O)[O-])c1cccc(C(F)(F)F)c1 | O=C(C[N+](=O)[O-])c1[c]ccc(C(F)(F)F)c1 + [H] | 471 |
| fluoro | O=C(CF)c1cccc(C(F)(F)F)c1 | O=C(CF)c1[c]ccc(C(F)(F)F)c1 + [H] | 471 |
| trifluoromethyl | O=C(CC(F)(F)F)c1cccc(C(F)(F)F)c1 | O=C(CC(F)(F)F)c1[c]ccc(C(F)(F)F)c1 + [H] | 471 |
| H | CC(=O)c1cccc(C(F)(F)F)c1 | CC(=O)c1[c]ccc(C(F)(F)F)c1 + [H] | 471 |
| hydroxymethyl | O=C(CCO)c1cccc(C(F)(F)F)c1 | O=C(CCO)c1[c]ccc(C(F)(F)F)c1 + [H] | 471 |
| bromo | O=C(CBr)c1cccc(C(F)(F)F)c1 | O=C(CBr)c1[c]ccc(C(F)(F)F)c1 + [H] | 471 |
| methoxy | COCC(=O)c1cccc(C(F)(F)F)c1 | COCC(=O)c1[c]ccc(C(F)(F)F)c1 + [H] | 471 |
| methoxycarbonyl | COC(=O)CC(=O)c1cccc(C(F)(F)F)c1 | COC(=O)CC(=O)c1[c]ccc(C(F)(F)F)c1 + [H] | 471 |
| acetamido | CC(=O)NCC(=O)c1cccc(C(F)(F)F)c1 | CC(=O)NCC(=O)c1[c]ccc(C(F)(F)F)c1 + [H] | 472 |
| methylsulfonyl | CS(=O)(=O)CC(=O)c1cccc(C(F)(F)F)c1 | CS(=O)(=O)CC(=O)c1[c]ccc(C(F)(F)F)c1 + [H] | 472 |
| hydroxy | O=C(CO)c1cccc(C(F)(F)F)c1 | O=C(CO)c1[c]ccc(C(F)(F)F)c1 + [H] | 472 |
| carbamoyl | NC(=O)CC(=O)c1cccc(C(F)(F)F)c1 | NC(=O)CC(=O)c1[c]ccc(C(F)(F)F)c1 + [H] | 472 |
| formyl | O=CCC(=O)c1cccc(C(F)(F)F)c1 | O=CCC(=O)c1[c]ccc(C(F)(F)F)c1 + [H] | 472 |
| chloro | O=C(CCl)c1cccc(C(F)(F)F)c1 | O=C(CCl)c1[c]ccc(C(F)(F)F)c1 + [H] | 472 |
| ethynyl | C#CCC(=O)c1cccc(C(F)(F)F)c1 | C#CCC(=O)c1[c]ccc(C(F)(F)F)c1 + [H] | 473 |
| acetyl | CC(=O)CC(=O)c1cccc(C(F)(F)F)c1 | CC(=O)CC(=O)c1[c]ccc(C(F)(F)F)c1 + [H] | 474 |

| substituent | molecule | product | bond dissociation enthalpy (kJ/mol) |
| --- | --- | --- | --- |
| methylsulfonyl | CC(=O)Oc1cccc(NCS(C)(=O)=O)c1 | CC(=O)Oc1c[c]cc(NCS(C)(=O)=O)c1 + [H] | 462 |
| formyl | CC(=O)Oc1cccc(NCC=O)c1 | CC(=O)Oc1c[c]cc(NCC=O)c1 + [H] | 470 |
| tert-butyl | CC(=O)Oc1cccc(NCC(C)(C)C)c1 | CC(=O)Oc1c[c]cc(NCC(C)(C)C)c1 + [H] | 470 |
| ethyl | CCCNc1cccc(OC(C)=O)c1 | CCCNc1c[c]cc(OC(C)=O)c1 + [H] | 471 |
| isopropyl | CC(=O)Oc1cccc(NCC(C)C)c1 | CC(=O)Oc1c[c]cc(NCC(C)C)c1 + [H] | 471 |
| aminomethyl | CC(=O)Oc1cccc(NCCN)c1 | CC(=O)Oc1c[c]cc(NCCN)c1 + [H] | 471 |
| hydroxymethyl | CC(=O)Oc1cccc(NCCO)c1 | CC(=O)Oc1c[c]cc(NCCO)c1 + [H] | 471 |
| cyclopropyl | CC(=O)Oc1cccc(NCC2CC2)c1 | CC(=O)Oc1c[c]cc(NCC2CC2)c1 + [H] | 471 |
| vinyl | C=CCNc1cccc(OC(C)=O)c1 | C=CCNc1c[c]cc(OC(C)=O)c1 + [H] | 471 |
| dimethylamino | CC(=O)Oc1cccc(NCN(C)C)c1 | CC(=O)Oc1c[c]cc(NCN(C)C)c1 + [H] | 471 |
| phenyl | CC(=O)Oc1cccc(NCc2ccccc2)c1 | CC(=O)Oc1c[c]cc(NCc2ccccc2)c1 + [H] | 472 |
| methyl | CCNc1cccc(OC(C)=O)c1 | CCNc1c[c]cc(OC(C)=O)c1 + [H] | 472 |
| H | CNc1cccc(OC(C)=O)c1 | CNc1c[c]cc(OC(C)=O)c1 + [H] | 472 |
| amino | CC(=O)Oc1cccc(NCN)c1 | CC(=O)Oc1c[c]cc(NCN)c1 + [H] | 472 |
| methoxy | COCNc1cccc(OC(C)=O)c1 | COCNc1c[c]cc(OC(C)=O)c1 + [H] | 472 |
| acetyl | CC(=O)CNc1cccc(OC(C)=O)c1 | CC(=O)CNc1c[c]cc(OC(C)=O)c1 + [H] | 472 |
| methoxycarbonyl | COC(=O)CNc1cccc(OC(C)=O)c1 | COC(=O)CNc1c[c]cc(OC(C)=O)c1 + [H] | 472 |
| ethynyl | C#CCNc1cccc(OC(C)=O)c1 | C#CCNc1c[c]cc(OC(C)=O)c1 + [H] | 472 |
| methylthio | CSCNc1cccc(OC(C)=O)c1 | CSCNc1c[c]cc(OC(C)=O)c1 + [H] | 472 |
| acetamido | CC(=O)NCNc1cccc(OC(C)=O)c1 | CC(=O)NCNc1c[c]cc(OC(C)=O)c1 + [H] | 472 |
| carboxy | CC(=O)Oc1cccc(NCC(=O)O)c1 | CC(=O)Oc1c[c]cc(NCC(=O)O)c1 + [H] | 472 |
| hydroxy | CC(=O)Oc1cccc(NCO)c1 | CC(=O)Oc1c[c]cc(NCO)c1 + [H] | 472 |
| mercapto | CC(=O)Oc1cccc(NCS)c1 | CC(=O)Oc1c[c]cc(NCS)c1 + [H] | 472 |
| acetoxy | CC(=O)OCNc1cccc(OC(C)=O)c1 | CC(=O)OCNc1c[c]cc(OC(C)=O)c1 + [H] | 472 |
| carbamoyl | CC(=O)Oc1cccc(NCC(N)=O)c1 | CC(=O)Oc1c[c]cc(NCC(N)=O)c1 + [H] | 472 |
| trifluoromethyl | CC(=O)Oc1cccc(NCC(F)(F)F)c1 | CC(=O)Oc1c[c]cc(NCC(F)(F)F)c1 + [H] | 473 |
| fluoro | CC(=O)Oc1cccc(NCF)c1 | CC(=O)Oc1c[c]cc(NCF)c1 + [H] | 473 |
| chloro | CC(=O)Oc1cccc(NCCl)c1 | CC(=O)Oc1c[c]cc(NCCl)c1 + [H] | 473 |
| cyano | CC(=O)Oc1cccc(NCC#N)c1 | CC(=O)Oc1c[c]cc(NCC#N)c1 + [H] | 473 |
| bromo | CC(=O)Oc1cccc(NCBr)c1 | CC(=O)Oc1c[c]cc(NCBr)c1 + [H] | 473 |
| nitro | CC(=O)Oc1cccc(NC[N+](=O)[O-])c1 | CC(=O)Oc1c[c]cc(NC[N+](=O)[O-])c1 + [H] | 474 |

Deprotonation enthalpy:

| substituent | molecule | product | deprotonation enthalpy (kJ/mol) |
| --- | --- | --- | --- |
| nitro | CN(C[N+](=O)[O-])N=O | CN([CH-][N+](=O)[O-])N=O | 1430 |
| formyl | CN(CC=O)N=O | CN([CH-]C=O)N=O | 1433 |
| acetyl | CC(=O)CN(C)N=O | CC(=O)[CH-]N(C)N=O | 1451 |
| cyano | CN(CC#N)N=O | CN([CH-]C#N)N=O | 1454 |
| carboxy | CN(CC(=O)O)N=O | CN([CH-]C(=O)O)N=O | 1458 |
| methoxycarbonyl | COC(=O)CN(C)N=O | COC(=O)[CH-]N(C)N=O | 1471 |
| methylsulfonyl | CN(CS(C)(=O)=O)N=O | CN([CH-]S(C)(=O)=O)N=O | 1471 |
| carbamoyl | CN(CC(N)=O)N=O | CN([CH-]C(N)=O)N=O | 1489 |
| methylsulfinyl | CN(CS(C)=O)N=O | CN([CH-]S(C)=O)N=O | 1507 |